Bonds broken and formed, calculated (gas phase, 298.15 K, bond dissociation enthalpies in kJ/mol, machine-learned potential, ±1.7 kJ/mol)

CC(=O)S + Br (hydrogen bromide) → CBr (bromomethane) + O=CS: ΔH 52.1 kJ/mol
  broken: C-C in CC(=O)S 343.0, Br-H in Br (hydrogen bromide) 364.7
  formed: C-Br in CBr (bromomethane) 293.5, C-H in O=CS 362.1